Heats of reaction (computed, isolated molecules, 298.15 K, ±0.03 eV):

reaction,type,reaction enthalpy (eV)
O=CC1CC(C(=O)O)CO1 + C (methane) → CC1COC(C=O)C1 + O=CO (formic acid),exchange of groups with methane,0.357
O=CC1CC(C(=O)O)CO1 + CN (methylamine) → CN=CC1CC(C(=O)O)CO1 + O (water),imine formation with methylamine,-0.254
O=CC1CC(C(=O)O)CO1 + NO (hydroxylamine) → O=C(O)C1COC(C=NO)C1 + O (water),oxime formation,-0.556
O=CC1CC(C(=O)O)CO1 + ClCl (chlorine) → O=CC1OCC(C(=O)O)C1Cl + Cl (hydrogen chloride),chlorination of a saturated carbon,-1.192